## Computed vibrations (isolated molecules, harmonic)

### C/C(=N/O)c1ccc(F)cc1, C8H8FNO

Frequencies (harmonic, cm-1): 36, 90, 171, 181, 234, 278, 311, 372, 411, 419, 422, 459, 513, 602, 619, 651, 678, 738, 829, 842, 854, 952, 962, 982, 1035, 1039, 1059, 1108, 1119, 1182, 1270, 1300, 1324, 1334, 1383, 1416, 1446, 1488, 1490, 1553, 1637, 1657, 1695, 3046, 3111, 3153, 3199, 3214, 3219, 3230, 3842
Zero-point energy: 384 kJ/mol
Entropy at 298.15 K (vibrations below 60 cm^-1 counted as 60): 407.3 J/(mol K)
Rotational constants (GHz): 2.426, 0.661, 0.555

### CC[C@H]1C=C(O)C1, C6H10O

Frequencies (harmonic, cm-1): 104, 123, 197, 258, 371, 378, 431, 458, 476, 677, 766, 774, 833, 929, 949, 977, 995, 1069, 1090, 1111, 1144, 1181, 1204, 1242, 1255, 1287, 1340, 1394, 1415, 1429, 1482, 1496, 1507, 1512, 1691, 3023, 3033, 3035, 3058, 3064, 3107, 3114, 3114, 3211, 3824
Zero-point energy: 390 kJ/mol
Entropy at 298.15 K (vibrations below 60 cm^-1 counted as 60): 351.0 J/(mol K)
Rotational constants (GHz): 7.609, 1.438, 1.314